## Electron affinities of radicals (computed, gas phase, 298.15 K, ±0.4 kcal/mol)

| radical | anion | electron affinity (kcal/mol) |
| --- | --- | --- |
| CSC[CH]S(C)=O | CSC[CH-]S(C)=O | 44.9 |
| [CH2]S(=O)CCSC | [CH2-]S(=O)CCSC | 44.9 |